Computed electron affinities of radicals (gas phase, 298.15 K, ±0.018 eV)

{"radical": "C[C](C#N)C(C)C", "anion": "C[C-](C#N)C(C)C", "electron_affinity_ev": 1.232}
{"radical": "CC(C)C[C](C#N)c1ccccc1", "anion": "CC(C)C[C-](C#N)c1ccccc1", "electron_affinity_ev": 1.906}
{"radical": "CC(C)C[CH]C#N", "anion": "CC(C)C[CH-]C#N", "electron_affinity_ev": 1.416}
{"radical": "C[C](Cl)C#N", "anion": "C[C-](Cl)C#N", "electron_affinity_ev": 1.685}
{"radical": "C[C](S)C#N", "anion": "C[C-](S)C#N", "electron_affinity_ev": 1.701}
{"radical": "CC([S])C#N", "anion": "CC([S-])C#N", "electron_affinity_ev": 2.788}
{"radical": "C[C]([SiH3])C#N", "anion": "C[C-]([SiH3])C#N", "electron_affinity_ev": 1.973}
{"radical": "CC[C](C#N)c1cccs1", "anion": "CC[C-](C#N)c1cccs1", "electron_affinity_ev": 1.761}
{"radical": "CC[C]([SiH3])C#N", "anion": "CC[C-]([SiH3])C#N", "electron_affinity_ev": 2.034}